# Reaction energies (computed, gas phase, 298.15 K, machine-learned potential, ±0.8 kcal/mol)

| reaction | heat of reaction (kcal/mol) |
| --- | --- |
| COC(=O)c1ccnc(C=O)n1 + NO ⇌ COC(=O)c1ccnc(C=NO)n1 + O | -16.6 |
| COC(=O)c1ccnc(C=O)n1 + ClCl ⇌ COC(=O)c1cc(Cl)nc(C=O)n1 + Cl | -29.7 |
| COC(=O)c1ccnc(C=O)n1 + O[N+](=O)[O-] ⇌ COC(=O)c1cc([N+](=O)[O-])nc(C=O)n1 + O | -24.3 |
| COC(=O)c1ccnc(C=O)n1 + CO ⇌ COC(=O)c1ccnc(C(O)OC)n1 | -15.1 |
| COC(=O)c1ccnc(CN)n1 + C ⇌ CN + COC(=O)c1ccnc(C)n1 | 4.3 |
| COC(=O)c1ccnc(CN)n1 + ClCl ⇌ COC(=O)c1ccnc(C(N)Cl)n1 + Cl | -33.6 |
| COC(=O)c1ccnc(CN)n1 + O[N+](=O)[O-] ⇌ COC(=O)c1nc(CN)ncc1[N+](=O)[O-] + O | -21.2 |
| COC(=O)c1ccnc(CN)n1 + ClCl ⇌ COC(=O)c1nc(CN)ncc1Cl + Cl | -23.4 |
| COC(=O)c1ccnc(CO)n1 ⇌ COC(=O)c1ccnc(C=O)n1 + [H][H] | 23.1 |
| COC(=O)c1ccnc(CO)n1 + C ⇌ CO + COC(=O)c1ccnc(C)n1 | 6.2 |
| COC(=O)c1ccnc(CO)n1 + O[N+](=O)[O-] ⇌ COC(=O)c1nc(CO)ncc1[N+](=O)[O-] + O | -20.3 |